## Geometry, calculated (gas phase, Å, at the energy minimum)

### CCCC(=O)NCOC(C)=O, C7H13NO3

24
C7H13NO3
H -1.8991 -3.3252 1.9944
H -0.7377 2.0196 -0.5550
H -1.0321 2.3849 -3.0269
H 1.8942 -1.3200 0.5545
C 0.2988 0.1505 -0.7690
H -1.6353 0.7348 -1.3492
C -0.2340 1.7484 -2.6430
N 0.4449 0.1221 0.5932
O 0.3329 -2.0362 1.6005
H -0.1340 0.7113 1.1650
H -0.1276 0.9092 -3.3292
C 1.1650 -0.9138 1.2439
C -0.6534 1.2097 -1.2829
H 1.8860 1.8933 -2.2408
H -0.7330 -3.7871 3.2228
H -2.1028 -2.7358 3.6642
H 1.3384 2.9271 -3.5552
O -0.6857 -0.6864 3.0766
C -1.3855 -2.9829 2.8902
H 0.9868 3.3718 -1.8875
O 0.8848 -0.6223 -1.5010
C -0.5671 -1.7728 2.5627
C 1.0694 2.5310 -2.5775
H 1.6262 -0.5312 2.1491

Rotational constants (GHz): 2.808, 0.453, 0.442

### CO[C@H](C[C@H]1CCC[C@@H](C)C1)c1ncc(N)cn1, C14H23N3O

41
C14H23N3O
C -2.2403 2.6412 -0.5681
N 1.2857 -1.5002 4.6664
O 3.1621 -0.3385 -1.2094
H -3.5307 -0.7787 -2.6011
C -0.2815 1.0501 -0.6806
C 1.1679 0.9051 -1.1323
H 3.3387 -2.3573 -1.6479
C -3.5479 -0.8798 -1.5141
H -2.7010 0.0428 0.2192
C -3.1420 1.5821 -1.1908
H -0.7201 2.6067 -2.0894
C 1.8120 -0.4291 -0.7952
N 1.0402 -1.8481 1.0277
H -2.2965 2.5650 0.5222
C -2.6578 0.1717 -0.8693
H -0.1489 3.1960 -0.5362
C -0.7939 2.4511 -1.0073
H -1.1407 0.0706 -2.3898
H 2.5701 0.5725 3.5192
H -3.2121 -1.8872 -1.2668
H -2.5884 3.6407 -0.8334
H 1.1285 -2.4646 4.9074
H -4.1723 1.7085 -0.8501
C 1.4603 -1.2660 3.3060
H -3.1503 1.7086 -2.2794
C -1.2021 -0.0027 -1.2961
H -0.8676 -1.0064 -1.0240
H 4.8410 -1.4136 -1.5061
H 1.9884 -1.0853 5.2552
C 2.1263 -0.1363 2.8279
H 1.2340 1.0453 -2.2141
H 0.3852 -2.9995 2.6097
N 2.2447 0.1315 1.5342
C 3.8483 -1.5644 -1.0919
H 1.3229 -1.2514 -1.3280
H 1.7774 1.6800 -0.6630
H -0.3186 0.9320 0.4100
H -4.5826 -0.7761 -1.1853
H 3.9416 -1.8769 -0.0477
C 1.6966 -0.7392 0.6814
C 0.9232 -2.1000 2.3309

Rotational constants (GHz): 0.534, 0.262, 0.221

### CO[C@H](C[C@@H]1CCC[C@H](C)C1)c1ncc(N)cn1, C14H23N3O

41
C14H23N3O
C -0.5699 0.9240 -1.5841
C -1.5121 2.0888 -1.2984
H 2.1861 -0.4307 0.0533
H -3.2304 -2.8742 3.4874
H -0.0442 1.1042 -2.5290
C 0.8376 -1.7466 -0.9059
C 1.4598 -0.3680 -0.7595
C -1.4931 -2.6982 2.4568
H 0.7991 -3.9720 -2.2404
H 2.0117 -0.1502 -1.6772
H -3.0947 -2.7855 1.0159
C -0.1216 -2.4538 2.5420
H -1.4299 4.2014 -0.8376
H 0.1728 -1.7900 -1.7750
H 0.9421 -4.4055 -0.5233
H 0.3868 -2.5007 3.4995
H -0.2167 3.6619 -1.9883
H 1.7939 2.3037 -1.1534
C -0.7427 3.3839 -1.0678
H 1.6181 4.7834 -0.6473
H -1.8781 -2.7553 4.4463
O 1.9083 -2.6529 -1.0876
N -1.3031 -2.3193 0.1057
C 0.2841 3.2367 0.0507
N -2.2469 -3.0718 3.5650
H -2.1024 1.8584 -0.4059
H 0.4029 5.3565 0.4949
H 2.3510 -4.5537 -1.5925
H -0.2582 3.0044 0.9754
N 0.6197 -2.1526 1.4839
C 0.4678 0.7550 -0.4754
H -0.0687 0.5185 0.4527
H 1.9377 1.9452 0.5608
C 1.0667 4.5243 0.2586
C -2.0369 -2.6100 1.1795
H -1.1461 0.0054 -1.7065
C -0.0015 -2.1024 0.3019
C 1.2158 2.0673 -0.2512
H 1.7873 4.4226 1.0705
C 1.4672 -3.9615 -1.3737
H -2.2193 2.2096 -2.1205

Rotational constants (GHz): 0.569, 0.245, 0.205

### CO[C@H](C[C@@H]1CCC[C@@H](C)C1)c1ncc(N)cn1, C14H23N3O

41
C14H23N3O
C 2.3183 0.3813 2.8534
H 4.3155 0.7239 -0.8798
H -4.2223 -1.8149 -0.2732
O 2.6141 1.0924 -2.0158
C -2.0861 -2.0538 -0.5169
H 0.0130 -1.8958 -0.9755
N 2.1160 -0.8481 0.8151
H 0.1634 0.7161 -2.7057
N 1.9608 1.5186 0.7828
C 3.9436 0.6362 -1.9045
C 1.9560 0.3206 0.1915
H -2.4527 -0.0423 1.4926
C -0.9166 -1.3859 -1.2329
H -3.3058 1.4723 1.2258
H 1.8170 -0.7599 -1.6124
H -2.1555 -3.1027 -0.8099
H -2.3107 0.7544 -2.2770
H -1.0497 -1.4820 -2.3171
C -3.3254 0.4025 1.0154
C 0.3119 0.8047 -1.6266
N 2.5705 0.4217 4.2213
C -0.8211 0.0999 -0.8878
C 1.7027 0.2836 -1.3001
H -4.2120 -0.0191 1.4903
H 0.3068 1.8686 -1.3805
C -3.3462 0.1499 -0.4897
C 2.2913 -0.8102 2.1354
C 2.1473 1.5411 2.0963
H -1.8971 -2.0461 0.5600
H -0.6309 0.1843 0.1884
H 2.1575 2.5151 2.5744
C -3.4022 -1.3438 -0.8200
H 4.0297 -0.4086 -2.2190
H 4.5494 1.2597 -2.5555
H 2.3132 -0.4145 4.7185
H -4.2537 0.6156 -0.8841
H 2.2232 1.2446 4.6852
H -3.6230 -1.4598 -1.8854
H 2.4200 -1.7616 2.6400
C -2.1488 0.7927 -1.1940
H -2.0813 1.8498 -0.9227

Rotational constants (GHz): 0.540, 0.281, 0.220